# Computed electron affinities of radicals (isolated molecules, 298.15 K, ±0.5 kcal/mol)

radical: anion | electron affinity (kcal/mol)
- [CH2]S(=O)(=O)NC(=S)Nc1ccncc1: [CH2-]S(=O)(=O)NC(=S)Nc1ccncc1 | 77.2
- CS(=O)(=O)[N]C(=S)Nc1ccncc1: CS(=O)(=O)[N-]C(=S)Nc1ccncc1 | 91.2
- CS(=O)(=O)NC(=S)[N]c1ccncc1: CS(=O)(=O)NC(=S)[N-]c1ccncc1 | 88.5
- [CH2]S(=O)(=O)NC(N)=S: [CH2-]S(=O)(=O)NC(N)=S | 70.3
- CS(=O)(=O)[N]C(N)=S: CS(=O)(=O)[N-]C(N)=S | 81.3
- CS(=O)(=O)NC([NH])=S: CS(=O)(=O)NC([NH-])=S | 79.7
- CS(=O)[N]C(=S)NCO: CS(=O)[N-]C(=S)NCO | 79.8
- CS(=O)NC(=S)[N]CO: CS(=O)NC(=S)[N-]CO | 85.3
- [CH2]S(=O)NC(N)=S: [CH2-]S(=O)NC(N)=S | 68.4
- CS(=O)[N]C(N)=S: CS(=O)[N-]C(N)=S | 76.2
- CS(=O)NC([NH])=S: CS(=O)NC([NH-])=S | 75.8